Bond dissociation enthalpies, computed (isolated molecules, 298.15 K, ±0.5 kcal/mol):

**Cc1cccc(NCC=O)c1**

bond: radicals formed | bond dissociation enthalpy (kcal/mol)
C-N: Cc1cccc([NH])c1 + [CH2]C=O | 66.4
C-H: Cc1cccc(N[CH]C=O)c1 + hydrogen atom ([H]) | 73.8
C-C: [CH2]Nc1cccc(C)c1 + formyl radical ([CH]=O) | 75.2
N-H: Cc1cccc([N]CC=O)c1 + hydrogen atom ([H]) | 89.3
C-H: [CH2]c1cccc(NCC=O)c1 + hydrogen atom ([H]) | 89.5
C-H: Cc1cccc(NC[C]=O)c1 + hydrogen atom ([H]) | 91.3
C-N: Cc1c[c]ccc1 + [NH]CC=O | 101.1
C-C: methyl radical ([CH3]) + O=CCNc1c[c]ccc1 | 103.0
C-H: Cc1c[c]cc(NCC=O)c1 + hydrogen atom ([H]) | 112.3
C-H: Cc1[c]c(NCC=O)ccc1 + hydrogen atom ([H]) | 112.6
C-H: Cc1cc[c]c(NCC=O)c1 + hydrogen atom ([H]) | 113.0
C-H: Cc1[c]ccc(NCC=O)c1 + hydrogen atom ([H]) | 113.6

**Cc1cccc(NCCN)c1**

C-N: Cc1cccc([NH])c1 + [CH2]CN | 74.9
C-C: [CH2]Nc1cccc(C)c1 + [CH2]N | 75.3
C-N: [CH2]CNc1cccc(C)c1 + amino radical ([NH2]) | 87.7
N-H: Cc1cccc([N]CCN)c1 + hydrogen atom ([H]) | 88.7
C-H: [CH2]c1cccc(NCCN)c1 + hydrogen atom ([H]) | 89.4
C-H: Cc1cccc(N[CH]CN)c1 + hydrogen atom ([H]) | 89.9
C-H: Cc1cccc(NC[CH]N)c1 + hydrogen atom ([H]) | 92.7
N-H: Cc1cccc(NCC[NH])c1 + hydrogen atom ([H]) | 100.3
C-N: Cc1c[c]ccc1 + [NH]CCN | 100.9
C-C: methyl radical ([CH3]) + NCCNc1c[c]ccc1 | 102.6
C-H: Cc1c[c]cc(NCCN)c1 + hydrogen atom ([H]) | 112.0
C-H: Cc1[c]c(NCCN)ccc1 + hydrogen atom ([H]) | 112.5
C-H: Cc1cc[c]c(NCCN)c1 + hydrogen atom ([H]) | 112.8
C-H: Cc1[c]ccc(NCCN)c1 + hydrogen atom ([H]) | 113.5